## Calculated electron affinities of radicals (isolated molecules, 298.15 K, ±0.5 kcal/mol)

radical	anion	electron affinity (kcal/mol)
C=CC1C[CH]C(=O)CC1	C=CC1C[CH-]C(=O)CC1	38.5
C=CC1CCC[CH]C1=O	C=CC1CCC[CH-]C1=O	40.5
C=C[C]1CCCCC1=O	C=C[C-]1CCCCC1=O	41.0
C=CC1C[CH]C(=O)C(c2ccccc2)C1	C=CC1C[CH-]C(=O)C(c2ccccc2)C1	44.7
C=CC1CCC(=O)[C](c2ccccc2)C1	C=CC1CCC(=O)[C-](c2ccccc2)C1	47.3
C=CC1C[CH]C(=O)C([N+](=O)[O-])C1	C=CC1C[CH-]C(=O)C([N+](=O)[O-])C1	54.2